Computed forces (±9 meV/Å), one bond to hydrogen stretched or pressed. Atoms in the order of the SMILES, hydrogens last

molecule                    bond    relaxed length (Å)  length (Å)  force on H, away from its neighbour (meV/Å)  energy above the relaxed shape (meV)
C#CCC(=O)/C=C\[C@H](O)CC    C8–H17  1.096               0.964       6138                                         354
N#Cc1ccc(/C=C/c2ccncc2)cc1  C7–H19  1.082               1.192       -2738                                        164
CC=C=CC(C)(C)C              C8–H22  1.090               1.308       -3936                                        527